Conformers (calculated, isolated molecules, atoms numbered as in the SMILES, hydrogens last, ±0.1 kcal/mol):

**NC(=O)c1cncc(O/C=N\c2cnon2)c1[N+](=O)[O-]**

| conformer | shape | energy above the lowest (kcal/mol) |
| --- | --- | --- |
| 1 | H21-N1-C2-O3 -9°; N1-C2-C4-C5 63°; C7-C8-O9-C10 -120°; C8-O9-C10-N11 16°; C10-N11-C12-C13 -128° | 0.00 |
| 2 | H21-N1-C2-O3 -7°; N1-C2-C4-C5 39°; C7-C8-O9-C10 100°; C8-O9-C10-N11 -7°; C10-N11-C12-C13 105° | 0.38 |
| 3 | H21-N1-C2-O3 -3°; N1-C2-C4-C5 -152°; C7-C8-O9-C10 -83°; C8-O9-C10-N11 179°; C10-N11-C12-C13 137°; hydrogen bond N1-H···O19 2.05 Å | 0.85 |
| 4 | H21-N1-C2-O3 3°; N1-C2-C4-C5 151°; C7-C8-O9-C10 57°; C8-O9-C10-N11 -175°; C10-N11-C12-C13 179°; hydrogen bond N1-H···O20 2.06 Å | 0.88 |
| 5 | H21-N1-C2-O3 163°; N1-C2-C4-C5 -43°; C7-C8-O9-C10 -99°; C8-O9-C10-N11 -178°; C10-N11-C12-C13 127° | 1.02 |

**NC(=O)c1cnccc1CC(=O)c1ccco1**

| conformer | shape | energy above the lowest (kcal/mol) |
| --- | --- | --- |
| 1 | H18-N1-C2-O3 -5°; N1-C2-C4-C5 -143°; C8-C9-C10-C11 83°; C9-C10-C11-O12 79°; C10-C11-C13-C14 177°; hydrogen bond N1-H···O12 1.93 Å | 0.00 |
| 2 | H18-N1-C2-O3 -11°; N1-C2-C4-C5 38°; C8-C9-C10-C11 -120°; C9-C10-C11-O12 6°; C10-C11-C13-C14 -179° | 0.03 |
| 3 | H18-N1-C2-O3 -164°; N1-C2-C4-C5 -133°; C8-C9-C10-C11 91°; C9-C10-C11-O12 22°; C10-C11-C13-C14 -177°; hydrogen bond N1-H···O12 2.06 Å | 0.81 |
| 4 | H18-N1-C2-O3 -158°; N1-C2-C4-C5 38°; C8-C9-C10-C11 -122°; C9-C10-C11-O12 10°; C10-C11-C13-C14 4° | 1.11 |
| 5 | H18-N1-C2-O3 -168°; N1-C2-C4-C5 -141°; C8-C9-C10-C11 82°; C9-C10-C11-O12 71°; C10-C11-C13-C14 -3°; hydrogen bond N1-H···O12 1.94 Å | 1.25 |